Reaction energies (computed, isolated molecules, 298.15 K, ±0.4 to 1 kcal/mol):

| reaction | type | ΔH (kcal/mol) |
| --- | --- | --- |
| O=CNc1cnns1 + O -> Nc1cnns1 + O=CO | hydrolysis of the C(=O)-N bond | 3.5 |
| O=CNc1cnns1 + O[N+](=O)[O-] -> O=CNc1snnc1[N+](=O)[O-] + O | nitration of the aromatic ring with nitric acid | -28.3 |
| O=CNc1cnns1 + OO -> O=C(O)Nc1cnns1 + O | oxidation of the C(=O)-H group with hydrogen peroxide | -83.2 |
| O=CNc1cnns1 + ClCl -> O=CNc1snnc1Cl + Cl | chlorination of the aromatic ring | -28.1 |
| CSCC(C)CO + C -> CCCSC + CCO | exchange of groups with methane | 5.8 |
| CSCC(C)CO + OO -> CC(CO)CS(C)=O + O | oxidation of the sulfur atom with hydrogen peroxide | -54.9 |
| CSCC(C)CO + ClCl -> CC(CO)CSCCl + Cl | chlorination of a saturated carbon | -26.3 |
| CSCC(C)CO -> C=C(C)CSC + O | loss of water | 6.7 |
| CSCC(C)CO -> CSCC(C)C=O + [H][H] | loss of hydrogen from the alcohol | 18.7 |
| CSCC(C)CO + ClCl -> CSCC(C)(Cl)CO + Cl | chlorination of a saturated carbon | -33.9 |
| CSCC(C)CO + C -> CO + CSCC(C)C | exchange of groups with methane | 6.9 |
| Brc1ccccc1C1CC1 + [H][H] -> CC(C)c1ccccc1Br | opening of the three-membered ring with hydrogen | -36.8 |
| Brc1ccccc1C1CC1 + ClCl -> Clc1ccc(Br)c(C2CC2)c1 + Cl | chlorination of the aromatic ring | -29.1 |
| Brc1ccccc1C1CC1 + [H][H] -> CCCc1ccccc1Br | opening of the three-membered ring with hydrogen | -36.7 |
| Brc1ccccc1C1CC1 + ClCl -> ClC1CC1c1ccccc1Br + Cl | chlorination of a saturated carbon | -28.3 |
| Brc1ccccc1C1CC1 + Cl -> Clc1ccccc1C1CC1 + Br | exchange of bromine for chlorine | 1.2 |
| Brc1ccccc1C1CC1 + ClCl -> ClC1(c2ccccc2Br)CC1 + Cl | chlorination of a saturated carbon | -28.1 |
| Brc1ccccc1C1CC1 + O[N+](=O)[O-] -> O=[N+]([O-])c1ccc(Br)c(C2CC2)c1 + O | nitration of the aromatic ring with nitric acid | -30.1 |
| Brc1ccccc1C1CC1 + ClCl -> Clc1cccc(C2CC2)c1Br + Cl | chlorination of the aromatic ring | -27.2 |
| SCBr + N -> NCS + Br | exchange of bromine for amino | 1.3 |
| SCBr + ClCl -> SC(Cl)Br + Cl | chlorination of a saturated carbon | -23.6 |
| SCBr + Cl -> SCCl + Br | exchange of bromine for chlorine | 2.2 |
| COc1ccc(-c2ccnc(O)c2)cc1 + ClCl -> COc1ccc(-c2cc(O)nc(Cl)c2)cc1 + Cl | chlorination of the aromatic ring | -30.6 |
| COc1ccc(-c2ccnc(O)c2)cc1 + O[N+](=O)[O-] -> COc1ccc(-c2cc(O)ncc2[N+](=O)[O-])cc1 + O | nitration of the aromatic ring with nitric acid | -24.8 |
| COc1ccc(-c2ccnc(O)c2)cc1 + ClCl -> Oc1cc(-c2ccc(OCCl)cc2)ccn1 + Cl | chlorination of a saturated carbon | -29.9 |
| COc1ccc(-c2ccnc(O)c2)cc1 + ClCl -> COc1ccc(-c2ccnc(O)c2Cl)cc1 + Cl | chlorination of the aromatic ring | -25.2 |
| COc1ccc(-c2ccnc(O)c2)cc1 + O[N+](=O)[O-] -> COc1ccc(-c2ccnc(O)c2)c([N+](=O)[O-])c1 + O | nitration of the aromatic ring with nitric acid | -25.6 |